**Bond dissociation enthalpies of CCc1oc(NC(C)=O)cc1S(C)(=O)=O (computed, gas phase, 298.15 K, ±3 kJ/mol)**

| bond | radicals formed | bond dissociation enthalpy (kJ/mol) |
| --- | --- | --- |
| C-H | CCc1oc(NC(C)=O)[c]c1S(C)(=O)=O + [H] | 514 |
| C-N | CCc1o[c]cc1S(C)(=O)=O + CC([NH])=O | 492 |
| C-C | [CH2]C + CC(=O)Nc1cc(S(C)(=O)=O)[c]o1 | 486 |
| C-H | [CH2]S(=O)(=O)c1cc(NC(C)=O)oc1CC + [H] | 436 |
| C-H | [CH2]Cc1oc(NC(C)=O)cc1S(C)(=O)=O + [H] | 429 |
| C-H | [CH2]C(=O)Nc1cc(S(C)(=O)=O)c(CC)o1 + [H] | 409 |
| C-S | CCc1[c]cc(NC(C)=O)o1 + C[S](=O)=O | 377 |
| C-C | CCc1oc(N[C]=O)cc1S(C)(=O)=O + [CH3] | 376 |
| N-H | CCc1oc([N]C(C)=O)cc1S(C)(=O)=O + [H] | 362 |
| C-H | C[CH]c1oc(NC(C)=O)cc1S(C)(=O)=O + [H] | 357 |
| C-C | [CH3] + [CH2]c1oc(NC(C)=O)cc1S(C)(=O)=O | 307 |
| C-S | CCc1oc(NC(C)=O)cc1[S](=O)=O + [CH3] | 304 |
| C-N | CCc1oc([NH])cc1S(C)(=O)=O + C[C]=O | 303 |